# Deprotonation enthalpies of CC#CC(C)O, computed (isolated molecules, 298.15 K, ±1.8 kJ/mol)

ion formed	atom	deprotonation enthalpy (kJ/mol)
CC#CC(C)[O-]	O	1559.8